Bond dissociation enthalpies (calculated, isolated molecules, 298.15 K, some bonds left out, machine-learned potential, ±0.02 eV)

C=CC(O)C(=O)OCF:

| bond | radicals formed | bond dissociation enthalpy (eV) |
| --- | --- | --- |
| C-F | [CH2]OC(=O)C(O)C=C + [F] | 4.980 |
| C-H | [CH]=CC(O)C(=O)OCF + [H] | 4.863 |
| O-H | C=CC([O])C(=O)OCF + [H] | 4.809 |
| C-H | C=[C]C(O)C(=O)OCF + [H] | 4.802 |
| C-H | C=CC(O)C(=O)O[CH]F + [H] | 4.423 |
| C-O | C=CC(O)C([O])=O + [CH2]F | 4.178 |
| C-C | [CH]=C + O=C([CH]O)OCF | 3.687 |
| C-O | C=C[CH]C(=O)OCF + [OH] | 3.310 |
| C-C | C=C[CH]O + O=[C]OCF | 3.208 |
| C-H | C=C[C](O)C(=O)OCF + [H] | 3.132 |

C=CC(O)C(=O)OCN:

| bond | radicals formed | bond dissociation enthalpy (eV) |
| --- | --- | --- |
| C-H | [CH]=CC(O)C(=O)OCN + [H] | 4.935 |
| O-H | C=CC([O])C(=O)OCN + [H] | 4.910 |
| C-H | C=[C]C(O)C(=O)OCN + [H] | 4.842 |
| N-H | C=CC(O)C(=O)OC[NH] + [H] | 4.562 |
| C-H | C=CC(O)C(=O)O[CH]N + [H] | 4.282 |
| C-N | [CH2]OC(=O)C(O)C=C + [NH2] | 4.023 |
| C-O | C=CC(O)C([O])=O + [CH2]N | 3.989 |
| C-C | [CH]=C + NCOC(=O)[CH]O | 3.783 |
| C-O | C=C[CH]C(=O)OCN + [OH] | 3.478 |
| C-C | C=C[CH]O + NCO[C]=O | 3.238 |
| C-H | C=C[C](O)C(=O)OCN + [H] | 3.210 |

C=CC(O)C(=O)OCOC(C)=O:

| bond | radicals formed | bond dissociation enthalpy (eV) |
| --- | --- | --- |
| C-H | [CH]=CC(O)C(=O)OCOC(C)=O + [H] | 4.829 |
| O-H | C=CC([O])C(=O)OCOC(C)=O + [H] | 4.791 |
| C-H | C=[C]C(O)C(=O)OCOC(C)=O + [H] | 4.763 |
| C-H | C=CC(O)C(=O)O[CH]OC(C)=O + [H] | 4.358 |
| C-H | [CH2]C(=O)OCOC(=O)C(O)C=C + [H] | 4.230 |
| C-O | C=CC(O)C(=O)OC[O] + C[C]=O | 4.176 |
| C-C | C=CC(O)C(=O)OCO[C]=O + [CH3] | 4.132 |
| C-O | C=CC(O)C([O])=O + [CH2]OC(C)=O | 3.996 |
| C-O | [CH2]OC(=O)C(O)C=C + CC([O])=O | 3.869 |
| C-C | [CH]=C + CC(=O)OCOC(=O)[CH]O | 3.712 |
| C-O | C=C[CH]C(=O)OCOC(C)=O + [OH] | 3.333 |
| C-C | C=C[CH]O + CC(=O)OCO[C]=O | 3.196 |
| C-H | C=C[C](O)C(=O)OCOC(C)=O + [H] | 3.152 |

C=CC(O)C(=O)OC[N+](=O)[O-]:

| bond | radicals formed | bond dissociation enthalpy (eV) |
| --- | --- | --- |
| C-H | [CH]=CC(O)C(=O)OC[N+](=O)[O-] + [H] | 4.867 |
| C-H | C=[C]C(O)C(=O)OC[N+](=O)[O-] + [H] | 4.801 |
| O-H | C=CC([O])C(=O)OC[N+](=O)[O-] + [H] | 4.790 |
| C-H | C=CC(O)C(=O)O[CH][N+](=O)[O-] + [H] | 4.359 |
| C-O | C=CC(O)C([O])=O + [CH2][N+](=O)[O-] | 3.877 |
| C-C | [CH]=C + O=C([CH]O)OC[N+](=O)[O-] | 3.680 |
| C-O | C=C[CH]C(=O)OC[N+](=O)[O-] + [OH] | 3.344 |
| C-C | C=C[CH]O + O=[C]OC[N+](=O)[O-] | 3.333 |
| C-H | C=C[C](O)C(=O)OC[N+](=O)[O-] + [H] | 3.128 |
| C-N | [CH2]OC(=O)C(O)C=C + O=[N+][O-] | 2.521 |

C=CCOC(=O)C(O)Br:

| bond | radicals formed | bond dissociation enthalpy (eV) |
| --- | --- | --- |
| C-H | [CH]=CCOC(=O)C(O)Br + [H] | 4.861 |
| C-H | C=[C]COC(=O)C(O)Br + [H] | 4.780 |
| C-O | C=CC[O] + O=[C]C(O)Br | 4.453 |
| C-C | [CH]=C + [CH2]OC(=O)C(O)Br | 4.360 |
| C-O | C=CCOC(=O)[CH]Br + [OH] | 4.000 |
| C-H | C=CCOC(=O)[C](O)Br + [H] | 3.940 |
| C-C | C=CCO[C]=O + O[CH]Br | 3.867 |
| C-H | C=C[CH]OC(=O)C(O)Br + [H] | 3.658 |
| C-Br | C=CCOC(=O)[CH]O + [Br] | 2.420 |

C=CCOC(=O)C(O)C#N:

| bond | radicals formed | bond dissociation enthalpy (eV) |
| --- | --- | --- |
| O-H | C=CCOC(=O)C([O])C#N + [H] | 4.870 |
| C-H | [CH]=CCOC(=O)C(O)C#N + [H] | 4.841 |
| C-H | C=[C]COC(=O)C(O)C#N + [H] | 4.780 |
| C-O | C=CC[O] + N#CC(O)[C]=O | 4.485 |
| C-C | [CH]=C + [CH2]OC(=O)C(O)C#N | 4.378 |
| C-C | C=CCOC(=O)[CH]O + [C]#N | 4.278 |
| C-H | C=C[CH]OC(=O)C(O)C#N + [H] | 3.674 |
| C-O | C=CCOC(=O)[CH]C#N + [OH] | 3.587 |
| C-H | C=CCOC(=O)[C](O)C#N + [H] | 3.543 |
| C-O | [CH2]C=C + N#CC(O)C([O])=O | 3.462 |
| C-C | C=CCO[C]=O + N#C[CH]O | 3.382 |

C=CCOC(=O)C(O)C(C)=O:

| bond | radicals formed | bond dissociation enthalpy (eV) |
| --- | --- | --- |
| C-H | [CH]=CCOC(=O)C(O)C(C)=O + [H] | 4.861 |
| C-H | C=[C]COC(=O)C(O)C(C)=O + [H] | 4.740 |
| O-H | C=CCOC(=O)C([O])C(C)=O + [H] | 4.705 |
| C-C | [CH]=C + [CH2]OC(=O)C(O)C(C)=O | 4.339 |
| C-O | C=CC[O] + CC(=O)C(O)[C]=O | 4.309 |
| C-H | [CH2]C(=O)C(O)C(=O)OCC=C + [H] | 4.170 |
| C-O | C=CCOC(=O)[CH]C(C)=O + [OH] | 3.793 |
| C-C | C=CCOC(=O)C(O)[C]=O + [CH3] | 3.761 |
| C-H | C=C[CH]OC(=O)C(O)C(C)=O + [H] | 3.634 |
| C-H | C=CCOC(=O)[C](O)C(C)=O + [H] | 3.372 |
| C-O | [CH2]C=C + CC(=O)C(O)C([O])=O | 3.259 |
| C-C | C=CCO[C]=O + CC(=O)[CH]O | 3.110 |
| C-C | C=CCOC(=O)[CH]O + C[C]=O | 2.910 |

C=CCOC(=O)C(O)C(C)C:

| bond | radicals formed | bond dissociation enthalpy (eV) |
| --- | --- | --- |
| C-H | [CH]=CCOC(=O)C(O)C(C)C + [H] | 4.854 |
| O-H | C=CCOC(=O)C([O])C(C)C + [H] | 4.778 |
| C-H | C=[C]COC(=O)C(O)C(C)C + [H] | 4.769 |
| C-H | [CH2]C(C)C(O)C(=O)OCC=C + [H] | 4.453 |
| C-O | C=CC[O] + CC(C)C(O)[C]=O | 4.424 |
| C-C | [CH]=C + [CH2]OC(=O)C(O)C(C)C | 4.344 |
| C-H | C=CCOC(=O)C(O)[C](C)C + [H] | 4.239 |
| C-C | C=CCO[C]=O + CC(C)[CH]O | 3.964 |
| C-O | C=CCOC(=O)[CH]C(C)C + [OH] | 3.947 |
| C-C | C=CCOC(=O)C(O)[CH]C + [CH3] | 3.912 |
| C-H | C=C[CH]OC(=O)C(O)C(C)C + [H] | 3.638 |
| C-H | C=CCOC(=O)[C](O)C(C)C + [H] | 3.635 |
| C-O | [CH2]C=C + CC(C)C(O)C([O])=O | 3.326 |
| C-C | C=CCOC(=O)[CH]O + C[CH]C | 3.257 |